Computed enthalpies of isomers (isolated molecules, 298.15 K, machine-learned potential, ±1.3 kJ/mol)

**C21H39PS**

| isomer | enthalpy above the lowest of these (kJ/mol) |
| --- | --- |
| CC(C)[C@H]1[C@H]([P@](C)CCCC[C@H]2CCCS2)[C@H]2C[C@H]2CC[C@@H]1C | 0 |
| CC(C)[C@H]1[C@H]([P@](C)CCCC[C@@H]2CCCS2)[C@@H]2C[C@H]2CC[C@@H]1C | 40 |
| CC(C)[C@H]1[C@H]([P@](C)CCCC[C@@H]2CCCS2)[C@@H]2C[C@H]2CC[C@H]1C | 42 |
| CC(C)[C@H]1[C@H]([P@@](C)CCCC[C@H]2CCCS2)[C@H]2C[C@H]2CC[C@@H]1C | 7 |

**C19H27NOSi**

| isomer | enthalpy above the lowest of these (kJ/mol) |
| --- | --- |
| Cc1cccc([C@H](C[C@@H](C)c2ccncc2)O[Si](C)(C)C)c1 | 0 |
| Cc1cccc([C@H](C[C@H](C)c2ccncc2)O[Si](C)(C)C)c1 | 4 |

**C8H12O2S**

| isomer | enthalpy above the lowest of these (kJ/mol) |
| --- | --- |
| C[S@](=O)/C=C/C=C\C=C\CO | 4 |
| C[S@](=O)/C=C/C=C/C=C\CO | 6 |
| C[S@](=O)/C=C/C=C\C=C/CO | 13 |
| C[S@](=O)/C=C/C=C/C=C/CO | 0 |

**C9H11F3N4O2**

| isomer | enthalpy above the lowest of these (kJ/mol) |
| --- | --- |
| NC[C@]1(/C=N\O)COCc2cnn(C(F)(F)F)c21 | 1 |
| NC[C@]1(/C=N/O)COCc2cnn(C(F)(F)F)c21 | 0 |